Bond lengths and angles (computed, gas phase, atoms numbered as in the SMILES, hydrogens last)

**NC/C=C/[C@@H](O)c1ccccc1**

bond,length (Å)
N1-C2,1.463
C2-C3,1.495
C3=C4,1.333
C4-C5,1.500
C5-O6,1.424
C5-C7,1.509
C7:C8,1.394
C8:C9,1.389
C9:C10,1.392
C10:C11,1.389
C11:C12,1.392
C12:C7,1.391

angle,value (degrees)
N1-C2-C3,109.4
C2-C3-C4,124.1
C3-C4-C5,123.7
C4-C5-O6,110.5
C4-C5-C7,110.8
O6-C5-C7,108.2
C5-C7-C8,119.1
C5-C7-C12,121.5
C8-C7-C12,119.4
C7-C8-C9,120.5
C8-C9-C10,120.0
C9-C10-C11,119.7
C10-C11-C12,120.4
C11-C12-C7,120.1

**NC/C=C\[C@@H](O)c1ccccc1**

bond,length (Å)
N1-C2,1.476
C2-C3,1.504
C3=C4,1.337
C4-C5,1.514
C5-O6,1.416
C5-C7,1.508
C7:C8,1.390
C8:C9,1.393
C9:C10,1.389
C10:C11,1.392
C11:C12,1.389
C12:C7,1.395

angle,value (degrees)
N1-C2-C3,109.9
C2-C3-C4,123.6
C3-C4-C5,123.4
C4-C5-O6,111.2
C4-C5-C7,111.3
O6-C5-C7,109.4
C5-C7-C8,121.5
C5-C7-C12,119.2
C8-C7-C12,119.3
C7-C8-C9,120.1
C8-C9-C10,120.5
C9-C10-C11,119.6
C10-C11-C12,119.9
C11-C12-C7,120.6

**Nc1ccc([C@@H](O)/C=C/B(O)O)cc1**

bond,length (Å)
N1-C2,1.398
C2:C3,1.397
C3:C4,1.386
C4:C5,1.394
C5-C6,1.508
C6-O7,1.423
C6-C8,1.502
C8=C9,1.339
C9-B10,1.559
B10-O11,1.361
B10-O12,1.367
C5:C13,1.391
C13:C14,1.390
C14:C2,1.395

angle,value (degrees)
N1-C2-C3,120.5
N1-C2-C14,120.8
C3-C2-C14,118.7
C2-C3-C4,120.4
C3-C4-C5,121.1
C4-C5-C6,119.6
C4-C5-C13,118.5
C6-C5-C13,121.8
C5-C6-O7,108.4
C5-C6-C8,110.4
O7-C6-C8,110.2
C6-C8-C9,124.8
C8-C9-B10,124.1
C9-B10-O11,118.2

**Nc1ccc([C@@H](O)/C=C/CF)cc1**

bond,length (Å)
N1-C2,1.396
C2:C3,1.394
C3:C4,1.391
C4:C5,1.390
C5-C6,1.511
C6-O7,1.423
C6-C8,1.498
C8=C9,1.329
C9-C10,1.490
C10-F11,1.384
C5:C12,1.396
C12:C13,1.385
C13:C2,1.399

angle,value (degrees)
N1-C2-C3,120.8
N1-C2-C13,120.4
C3-C2-C13,118.8
C2-C3-C4,120.3
C3-C4-C5,121.2
C4-C5-C6,121.2
C4-C5-C12,118.4
C6-C5-C12,120.4
C5-C6-O7,111.5
C5-C6-C8,111.6
O7-C6-C8,108.5
C6-C8-C9,124.2
C8-C9-C10,123.9
C9-C10-F11,111.6

**Nc1ccc([C@@H](O)/C=C\CF)cc1**

bond,length (Å)
N1-C2,1.394
C2:C3,1.394
C3:C4,1.390
C4:C5,1.391
C5-C6,1.510
C6-O7,1.426
C6-C8,1.498
C8=C9,1.334
C9-C10,1.500
C10-F11,1.394
C5:C12,1.396
C12:C13,1.384
C13:C2,1.400

angle,value (degrees)
N1-C2-C3,120.8
N1-C2-C13,120.3
C3-C2-C13,118.8
C2-C3-C4,120.2
C3-C4-C5,121.2
C4-C5-C6,121.0
C4-C5-C12,118.3
C6-C5-C12,120.6
C5-C6-O7,111.4
C5-C6-C8,111.9
O7-C6-C8,108.5
C6-C8-C9,128.1
C8-C9-C10,128.9
C9-C10-F11,107.9

**Nc1ccc([C@@H](O)/C=C/Cl)cc1**

bond,length (Å)
N1-C2,1.395
C2:C3,1.394
C3:C4,1.390
C4:C5,1.390
C5-C6,1.510
C6-O7,1.422
C6-C8,1.499
C8=C9,1.327
C9-Cl10,1.729
C5:C11,1.396
C11:C12,1.384
C12:C2,1.400

angle,value (degrees)
N1-C2-C3,120.8
N1-C2-C12,120.4
C3-C2-C12,118.8
C2-C3-C4,120.3
C3-C4-C5,121.1
C4-C5-C6,121.2
C4-C5-C11,118.4
C6-C5-C11,120.4
C5-C6-O7,111.8
C5-C6-C8,111.4
O7-C6-C8,108.2
C6-C8-C9,123.1
C8-C9-Cl10,122.0
C5-C11-C12,120.9